Heats of reaction, calculated (gas phase, 298.15 K, from a machine-learned potential, ±0.03 eV)

{"reaction": "Nc1ccccc1O + O[N+](=O)[O-] = Nc1c(O)cccc1[N+](=O)[O-] + O", "reaction_enthalpy_ev": -1.406}
{"reaction": "Nc1ccccc1O + ClCl = Nc1cc(Cl)ccc1O + Cl", "reaction_enthalpy_ev": -1.269}
{"reaction": "Nc1ccccc1O + O[N+](=O)[O-] = Nc1cccc([N+](=O)[O-])c1O + O", "reaction_enthalpy_ev": -1.504}
{"reaction": "Nc1ccccc1O + ClCl = Nc1cccc(Cl)c1O + Cl", "reaction_enthalpy_ev": -1.350}
{"reaction": "Nc1ccccc1S + O[N+](=O)[O-] = Nc1cccc([N+](=O)[O-])c1S + O", "reaction_enthalpy_ev": -1.146}
{"reaction": "Nc1ccccc1S + ClCl = Nc1c(S)cccc1Cl + Cl", "reaction_enthalpy_ev": -1.314}
{"reaction": "Nc1ccccc1S + ClCl = Nc1ccc(Cl)cc1S + Cl", "reaction_enthalpy_ev": -1.246}
{"reaction": "Nc1ccccc1S + O[N+](=O)[O-] = Nc1ccc([N+](=O)[O-])cc1S + O", "reaction_enthalpy_ev": -1.372}